## Computed tautomeric equilibria (isolated molecules, 298.15 K, ±0.4 kcal/mol)

| tautomer A | tautomer B | ΔH (A to B) (kcal/mol) | ΔG (A to B) (kcal/mol) |
| --- | --- | --- | --- |
| N#CCOC(O)=C(N)Cl | N#CCOC(=O)C(N)Cl | -25.9 | -25.7 |
| N#CCOC(O)C(=N)Cl | N#CCOC(=O)C(N)Cl | -17.9 | -17.9 |
| N#CCOC(O)C(=N)F | N#CCOC(=O)C(N)F | -14.8 | -15.1 |
| N#CCOC(O)=C(N)F | N#CCOC(=O)C(N)F | -28.7 | -28.4 |
| N#CCOC(O)=C(N)N | N#CCOC(=O)C(N)N | -20.5 | -20.6 |
| N#CCOC(O)C(=N)N | N#CCOC(=O)C(N)N | -5.6 | -6.1 |
| N#CCOC(O)=C(N)S | N#CCOC(=O)C(N)S | -22.9 | -22.0 |
| N#CCOC(O)C(N)=S | N#CCOC(=O)C(N)S | -4.5 | -5.0 |
| N#CCOC(O)C(=N)S | N#CCOC(=O)C(N)S | -13.6 | -13.8 |
| N#CCOC(O)=C(N)c1ccccc1 | N#CCOC(=O)C(N)c1ccccc1 | -21.1 | -20.9 |
| N#CCOC(O)C(=N)c1ccccc1 | N#CCOC(=O)C(N)c1ccccc1 | -13.7 | -14.4 |
| N=C(O)C(=N)C(O)OCC1CC1 | NC(=O)C(N)C(=O)OCC1CC1 | -28.9 | -29.5 |
| N=C(O)C(N)C(=O)OCC1CC1 | NC(=O)C(N)C(=O)OCC1CC1 | -12.7 | -12.8 |
| NC(O)=C(N)C(=O)OCC1CC1 | NC(=O)C(N)C(=O)OCC1CC1 | -5.3 | -6.0 |
| NC(=O)C(N)=C(O)OCC1CC1 | NC(=O)C(N)C(=O)OCC1CC1 | -8.4 | -8.4 |